## Tautomers, calculated (gas phase, 298.15 K, ±0.018 eV)

tautomer A: tautomer B, ΔH (A to B) (eV), ΔG (A to B) (eV), B at equilibrium (%)
- C=CC(C)CC(C)=O: C=CC(C)CC(=C)O, 0.498, 0.529, <1
- C=CC(C)CC(C)=O: C=CC(C)C=C(C)O, 0.412, 0.449, <1
- CCNC(=O)NCCN: CCNC(O)=NCCN, 0.543, 0.567, <1
- CCNC(=O)NCCN: CCN=C(O)NCCN, 0.679, 0.697, <1
- C=CSC(C=C)C(C)=O: C=CSC(C=C)=C(C)O, 0.072, 0.084, 4
- C=CSC(C=C)C(C)=O: C=CSC(=CC)C(=C)O, 0.276, 0.288, <1
- C=CSC(C=C)C(C)=O: C=CSC(=CC)C(C)=O, -0.197, -0.203, >99
- C=CSC(C=C)C(C)=O: C=CSC(C=C)C(=C)O, 0.470, 0.500, <1